Distorted molecules, calculated positions (Å), relaxed positions (Å), forces (kJ/mol/Å, ±0.9) and work on the way back, half of force times distance (kJ/mol). Atoms in the order of the SMILES, hydrogens last

# CN(C)[C@H](O)/C=C/C(=O)F

atom x y z x0 y0 z0 Fx Fy Fz work
C1 -0.619 -1.314 1.204 -0.632 -1.273 1.193 77.4 283.5 -169.9 6.2
N2 -1.390 -0.249 0.423 -1.394 -0.295 0.430 67.0 -266.1 57.3 6.2
C3 -1.755 0.835 1.278 -1.800 0.825 1.259 -124.2 58.0 -72.5 3.2
C4 -0.705 0.072 -0.799 -0.730 0.121 -0.797 -140.2 417.7 7.1 12.0
O5 -0.766 -0.891 -1.754 -0.738 -0.932 -1.724 154.9 -85.2 -38.1 3.3
C6 0.699 0.556 -0.567 0.689 0.571 -0.601 -361.0 225.7 201.2 0.1
C7 1.661 0.024 -1.172 1.743 0.010 -1.197 676.0 -354.8 -299.7 33.9
C8 3.191 0.464 -0.930 3.119 0.461 -0.965 -416.4 125.8 2.6 14.8
O9 4.148 0.101 -1.468 4.109 0.012 -1.436 154.9 -101.4 -61.3 0.5
F10 3.233 1.577 -0.115 3.193 1.505 -0.106 -2.3 -64.4 -6.2 2.3
H11 0.268 -0.823 1.689 0.231 -0.832 1.707 -66.1 -65.9 -16.6 1.4
H12 -0.306 -2.037 0.482 -0.276 -2.057 0.528 36.5 -50.2 -24.7 0.5
H13 -1.271 -1.745 1.879 -1.285 -1.721 1.940 -109.2 -75.9 147.1 4.3
H14 -2.403 0.427 2.053 -2.424 0.453 2.070 15.7 12.0 16.4 0.1
H15 -0.910 1.344 1.728 -0.954 1.362 1.708 21.2 29.9 19.2 -0.4
H16 -2.392 1.545 0.688 -2.388 1.528 0.670 68.6 -33.5 53.7 -0.1
H17 -1.324 0.984 -1.216 -1.305 0.975 -1.173 110.1 -102.8 79.8 3.2
H18 -1.627 -1.239 -1.678 -1.628 -1.296 -1.701 -152.5 -77.2 -6.2 2.3
H19 0.847 1.422 0.107 0.835 1.399 0.081 -21.7 -70.7 -38.2 1.4
H20 1.574 -0.888 -1.903 1.634 -0.812 -1.886 11.1 195.4 149.0 9.0

Sum of the work: 104.5 kJ/mol. Energy above the relaxed shape: 108.3 kJ/mol

# C=C[C@H](O/C=C\C(N)=O)C(N)=O

atom x y z x0 y0 z0 Fx Fy Fz work
C1 -2.162 3.051 -0.174 -2.164 3.075 -0.154 -105.5 228.4 97.5 3.8
C2 -1.616 1.922 -0.495 -1.616 1.915 -0.503 85.0 -269.6 -90.4 1.3
C3 -0.932 0.970 0.512 -0.943 1.004 0.469 23.3 161.5 -189.2 6.7
O4 0.296 0.581 -0.123 0.273 0.555 -0.134 -72.5 -2.9 -34.9 1.1
C5 1.243 0.161 0.709 1.233 0.161 0.719 56.1 -10.9 34.2 -0.1
C6 2.104 -0.818 0.415 2.095 -0.822 0.435 63.8 -42.2 50.8 0.3
C7 1.971 -1.719 -0.786 1.976 -1.700 -0.749 257.7 228.3 316.3 8.7
N8 3.132 -2.270 -1.126 3.139 -2.286 -1.138 167.6 -7.3 48.0 0.4
O9 0.954 -1.910 -1.334 0.920 -1.944 -1.316 -353.3 -98.2 -209.5 5.8
C10 -1.819 -0.186 0.792 -1.851 -0.185 0.809 -177.5 -91.0 159.7 4.2
N11 -1.577 -1.343 0.147 -1.565 -1.325 0.156 84.8 86.4 -38.4 1.1
O12 -2.742 -0.026 1.606 -2.767 -0.035 1.597 90.0 -15.1 -89.6 -0.7
H13 -2.690 3.691 -0.893 -2.678 3.691 -0.877 33.3 -42.0 28.7 0.4
H14 -2.144 3.411 0.865 -2.126 3.428 0.869 0.8 -14.4 -50.6 -0.2
H15 -1.687 1.535 -1.538 -1.664 1.553 -1.523 21.2 24.2 89.3 1.1
H16 -0.734 1.527 1.418 -0.736 1.526 1.407 2.7 -5.9 38.8 -0.2
H17 1.318 0.728 1.626 1.306 0.726 1.644 11.3 2.0 23.9 0.1
H18 2.942 -0.993 1.130 2.908 -0.992 1.127 -80.4 13.9 -67.6 1.5
H19 4.029 -1.950 -0.775 4.020 -1.955 -0.794 -67.9 -8.7 -7.1 0.4
H20 3.132 -2.798 -1.944 3.122 -2.835 -1.978 12.5 -91.5 -129.7 3.8
H21 -0.742 -1.424 -0.436 -0.743 -1.432 -0.427 -31.7 -22.8 11.4 0.2
H22 -2.142 -2.136 0.358 -2.138 -2.124 0.360 -21.2 -22.2 8.3 -0.2

Sum of the work: 39.5 kJ/mol. Energy above the relaxed shape: 39.0 kJ/mol